**Conformers, calculated (isolated molecules, atoms numbered as in the SMILES, hydrogens last, ±0.1 kcal/mol)**

**N[C@H](C(=O)NCOc1ccccc1)[C@H]1CO1**

conformer,shape,ΔE (kcal/mol)
1,H17-N1-C2-C3 75°; N1-C2-C3-O4 -161°; C2-C3-N5-C6 -177°; C3-N5-C6-O7 120°; N5-C6-O7-C8 -70°,0.00
2,H17-N1-C2-C3 166°; N1-C2-C3-O4 159°; C2-C3-N5-C6 174°; C3-N5-C6-O7 -94°; N5-C6-O7-C8 180°,1.99
3,H17-N1-C2-C3 76°; N1-C2-C3-O4 -162°; C2-C3-N5-C6 171°; C3-N5-C6-O7 -94°; N5-C6-O7-C8 -179°,2.32
4,H17-N1-C2-C3 69°; N1-C2-C3-O4 -153°; C2-C3-N5-C6 -162°; C3-N5-C6-O7 70°; N5-C6-O7-C8 48°; hydrogen bond N5-H···N1 2.15 Å,2.60
5,H17-N1-C2-C3 -75°; N1-C2-C3-O4 -27°; C2-C3-N5-C6 -1°; C3-N5-C6-O7 -82°; N5-C6-O7-C8 177°,4.38

**C/N=C(/CCC(C)=O)C(F)(F)F**

conformer,shape,ΔE (kcal/mol)
1,N2-C3-C4-C5 -1°; C3-C4-C5-C6 67°; C4-C5-C6-C7 -151°; N2-C3-C9-F10 -57°,0.00
2,N2-C3-C4-C5 0°; C3-C4-C5-C6 179°; C4-C5-C6-C7 177°; N2-C3-C9-F10 61°,1.41
3,N2-C3-C4-C5 -107°; C3-C4-C5-C6 -180°; C4-C5-C6-C7 -176°; N2-C3-C9-F10 -173°,2.37